## Reaction energies (calculated, isolated molecules, 298.15 K, machine-learned potential, ±0.03 eV)

reaction: type | reaction enthalpy (eV) | ΔG (eV) | log10 K
COC(=O)CC(O)CC(C)=O ⇌ COC(=O)CC=CC(C)=O + O: loss of water | 0.546 | 0.040 | -0.7
COC(=O)CC(O)CC(C)=O + C#N ⇌ COC(=O)CC(O)CC(C)(O)C#N: addition of hydrogen cyanide to the carbonyl group | -0.508 | 0.039 | -0.7
CSc1cc(C=O)cc(NC(C)=O)c1 + OO ⇌ CSc1cc(NC(C)=O)cc(C(=O)O)c1 + O: oxidation of the C(=O)-H group with hydrogen peroxide | -3.766 | -3.704 | 62.6
CSc1cc(C=O)cc(NC(C)=O)c1 + CO ⇌ COC(O)c1cc(NC(C)=O)cc(SC)c1: addition of methanol to the carbonyl group | -0.341 | 0.215 | -3.6
CC(=O)NN1C=CCC1 + Br ⇌ CC(=O)NN1CCCC1Br: addition of hydrogen bromide to the C=C bond | -0.846 | -0.390 | 6.6
CC(=O)NN1C=CCC1 + ClCl ⇌ O=C(CCl)NN1C=CCC1 + Cl: chlorination of a saturated carbon | -1.067 | -1.023 | 17.3
CC(=O)CC(O)C#N + ClCl ⇌ CC(=O)C(Cl)C(O)C#N + Cl: chlorination of a saturated carbon | -1.101 | -1.062 | 18.0
CC(=O)CC(O)C#N + C ⇌ CCC(C)=O + N#CCO: exchange of groups with methane | 0.330 | 0.192 | -3.2
C=CC(OCC=CC(F)F)C(N)=O + [H][H] ⇌ CCC(OCC=CC(F)F)C(N)=O: hydrogenation of the C=C bond | -1.279 | -0.912 | 15.4
C=CC(OCC=CC(F)F)C(N)=O + C=CC=C ⇌ NC(=O)C(OCC=CC(F)F)C1CC=CCC1: Diels-Alder reaction with 1,3-butadiene | -1.786 | -1.131 | 19.1
CC(C)C=CCC(C)C + ClCl ⇌ CC(C)C=CCC(C)(C)Cl + Cl: chlorination of a saturated carbon | -1.465 | -1.417 | 24.0
CC(C)C=CCC(C)C + O ⇌ CC(C)CC(O)CC(C)C: addition of water to the C=C bond | -0.398 | 0.103 | -1.7
CSc1cccc2ccc(N)cc12 + OO ⇌ CS(=O)c1cccc2ccc(N)cc12 + O: oxidation of the sulfur atom with hydrogen peroxide | -2.222 | -2.146 | 36.3
CSc1cccc2ccc(N)cc12 + O[N+](=O)[O-] ⇌ CSc1cccc2cc([N+](=O)[O-])c(N)cc12 + O: nitration of the aromatic ring with nitric acid | -1.314 | -1.240 | 21.0
CC(=O)C1CCN(S)C(=O)C1 + [H][H] ⇌ CC(O)C1CCN(S)C(=O)C1: hydrogenation of the C=O bond | -0.626 | -0.222 | 3.8
CC(=O)C1CCN(S)C(=O)C1 + ClCl ⇌ CC(=O)C1CC(=O)N(S)CC1Cl + Cl: chlorination of a saturated carbon | -1.275 | -1.240 | 21.0
CSCC(=O)Br + ClCl ⇌ O=C(Br)CSCCl + Cl: chlorination of a saturated carbon | -1.169 | -1.129 | 19.1
CSCC(=O)Br + OO ⇌ CS(=O)CC(=O)Br + O: oxidation of the sulfur atom with hydrogen peroxide | -2.145 | -2.080 | 35.2
c1ccc(CC2CCNC2)cc1 + C ⇌ CC1CCNC1 + Cc1ccccc1: exchange of groups with methane | 0.159 | 0.016 | -0.3
c1ccc(CC2CCNC2)cc1 + O[N+](=O)[O-] ⇌ O=[N+]([O-])c1cccc(CC2CCNC2)c1 + O: nitration of the aromatic ring with nitric acid | -1.354 | -1.283 | 21.7
C#CCC(O)CS(C)(=O)=O + C ⇌ C#CCC + CS(=O)(=O)CCO: exchange of groups with methane | 0.335 | 0.230 | -3.9
C#CCC(O)CS(C)(=O)=O ⇌ C#CCC(=O)CS(C)(=O)=O + [H][H]: loss of hydrogen from the alcohol | 0.831 | 0.427 | -7.2